# Computed conformers of O/C(=C\C1CC1)C[C@@H]1CO1 (gas phase, atoms numbered as in the SMILES, hydrogens last, ±0.1 kcal/mol)

conformer  shape                                                                                                   energy above the lowest (kcal/mol)
1          H11-O1-C2-C3 157°; C2-C3-C4-C5 144°; O1-C2-C7-C8 59°; C2-C7-C8-C9 23°; hydrogen bond O1-H···O10 1.91 Å  0.00
2          H11-O1-C2-C3 2°; C2-C3-C4-C5 -126°; O1-C2-C7-C8 66°; C2-C7-C8-C9 -92°                                   1.54
3          H11-O1-C2-C3 -3°; C2-C3-C4-C5 57°; O1-C2-C7-C8 67°; C2-C7-C8-C9 -91°                                    1.56
4          H11-O1-C2-C3 158°; C2-C3-C4-C5 36°; O1-C2-C7-C8 59°; C2-C7-C8-C9 23°; hydrogen bond O1-H···O10 1.90 Å   1.62